**Reaction thermochemistry, calculated (gas phase, 298.15 K, machine-learned potential, ±0.6 kcal/mol)**

reaction: type; heat of reaction (kcal/mol)
Nc1ccnc(Cl)n1 + O[N+](=O)[O-] -> Nc1cc([N+](=O)[O-])nc(Cl)n1 + O: nitration of the aromatic ring with nitric acid; -26.4
C=CC=C(B(O)O)C(=O)C(=O)O + CN -> C=CC=C(B(O)O)C(=O)C(=O)NC + O: condensation of the acid with methylamine; -9.2
C=CCOC(C)C=C + C -> C=CC + C=CCOCC: exchange of groups with methane; 5.2
N#Cc1nsnc1Cl + O -> NC(=O)c1nsnc1Cl: addition of water to the C≡N bond; -22.7
CC1CCN(Cc2ccccc2)C1 + ClCl -> CC1CCN(Cc2ccc(Cl)cc2)C1 + Cl: chlorination of the aromatic ring; -29.7
N#CC(CN)CN + O -> NCC(CN)C(N)=O: addition of water to the C≡N bond; -20.0
COCC(=O)CC(N)=O + CN -> CN=C(COC)CC(N)=O + O: imine formation with methylamine; -1.8
O=C(C[SiH3])CCO + C -> CCCO + O=CC[SiH3]: exchange of groups with methane; 12.4
NCc1cocc1C1CC1 + [H][H] -> CCCc1cocc1CN: opening of the three-membered ring with hydrogen; -35.8
CSCc1cnoc1F + ClCl -> Fc1oncc1CSCCl + Cl: chlorination of a saturated carbon; -27.4
O=C(C=NO)c1cnc2nnsc2c1 + NO -> ON=CC(=NO)c1cnc2nnsc2c1 + O: oxime formation; -12.7